Reaction energies (computed, gas phase, 298.15 K, ±0.8 kcal/mol)

| reaction | ΔH (kcal/mol) |
| --- | --- |
| CC(=O)CC(=N)CC(F)F + [H][H] -> CC(=O)CC(N)CC(F)F | -23.1 |
| CC(=O)CC(=N)CC(F)F + ClCl -> N=C(CC(=O)CCl)CC(F)F + Cl | -24.4 |
| CC(=O)CC(=N)CC(F)F + ClCl -> CC(=O)CC(=N)CC(F)(F)Cl + Cl | -29.5 |
| CC(=O)CC(=N)CC(F)F + O -> CC(O)(O)CC(=N)CC(F)F | -7.5 |
| CC(=O)CC(=N)CC(F)F + CO -> COC(C)(O)CC(=N)CC(F)F | -10.9 |
| CC(=O)CC(=N)CC(F)F + NO -> CC(CC(=N)CC(F)F)=NO + O | -11.2 |
| CC(=O)CC(=N)CC(F)F + [H][H] -> CC(O)CC(=N)CC(F)F | -15.9 |
| CC(=O)CC(=N)CC(F)F + C#N -> CC(O)(C#N)CC(=N)CC(F)F | -12.7 |
| CC(=O)NCC(=O)CCc1ccccc1 + CO -> COC(O)(CCc1ccccc1)CNC(C)=O | -10.8 |
| CC(=O)NCC(=O)CCc1ccccc1 + O -> CC(=O)O + NCC(=O)CCc1ccccc1 | 6.2 |
| CC(=O)NCC(=O)CCc1ccccc1 + O[N+](=O)[O-] -> CC(=O)NCC(=O)CCc1ccccc1[N+](=O)[O-] + O | -28.7 |
| CC(=O)NCC(=O)CCc1ccccc1 + ClCl -> CC(=O)NCC(=O)C(Cl)Cc1ccccc1 + Cl | -27.4 |
| CC(=O)NCC(=O)CCc1ccccc1 + O -> CC(=O)NCC(O)(O)CCc1ccccc1 | -6.7 |
| CC(=O)NCC(=O)CCc1ccccc1 + C#N -> CC(=O)NCC(O)(C#N)CCc1ccccc1 | -13.7 |
| CC(=O)NCC(=O)CCc1ccccc1 + ClCl -> CC(=O)NCC(=O)CCc1ccccc1Cl + Cl | -29.6 |
| CC(=O)NCC(=O)CCc1ccccc1 + ClCl -> CC(=O)NCC(=O)CC(Cl)c1ccccc1 + Cl | -28.7 |
| NCC(CCBr)Cc1ccccc1 + ClCl -> NCC(CCBr)Cc1ccccc1Cl + Cl | -30.2 |
| NCC(CCBr)Cc1ccccc1 + O[N+](=O)[O-] -> NCC(CCBr)Cc1cccc([N+](=O)[O-])c1 + O | -31.0 |
| NCC(CCBr)Cc1ccccc1 + Cl -> NCC(CCCl)Cc1ccccc1 + Br | 2.2 |
| NCC(CCBr)Cc1ccccc1 + ClCl -> NCC(CCBr)Cc1cccc(Cl)c1 + Cl | -29.8 |
| NCC(CCBr)Cc1ccccc1 -> C=CC(CN)Cc1ccccc1 + Br | 16.8 |
| NCC(CCBr)Cc1ccccc1 + ClCl -> NC(Cl)C(CCBr)Cc1ccccc1 + Cl | -35.5 |
| NCC(CCBr)Cc1ccccc1 + C -> CC(CN)Cc1ccccc1 + CCBr | 2.7 |
| NCC(CCBr)Cc1ccccc1 + N -> NCCC(CN)Cc1ccccc1 + Br | 6.6 |
| O=C(C=CC(F)F)Cc1cccs1 + Br -> O=C(Cc1cccs1)C(Br)CC(F)F | -18.0 |
| O=C(C=CC(F)F)Cc1cccs1 + C#N -> N#CC(O)(C=CC(F)F)Cc1cccs1 | -10.3 |
| O=C(C=CC(F)F)Cc1cccs1 + ClCl -> O=C(C=CC(F)(F)Cl)Cc1cccs1 + Cl | -29.5 |
| O=C(C=CC(F)F)Cc1cccs1 + O -> O=C(Cc1cccs1)CC(O)C(F)F | -13.8 |
| O=C(C=CC(F)F)Cc1cccs1 + Br -> O=C(Cc1cccs1)CC(Br)C(F)F | -17.4 |
| O=C(C=CC(F)F)Cc1cccs1 + [H][H] -> OC(C=CC(F)F)Cc1cccs1 | -15.5 |
| O=C(C=CC(F)F)Cc1cccs1 + C -> CC=CC(F)F + O=CCc1cccs1 | 7.7 |
| O=C(C=CC(F)F)Cc1cccs1 + CO -> COC(O)(C=CC(F)F)Cc1cccs1 | -11.2 |
| CC(C)c1cc2ccc(S)cc2o1 + O[N+](=O)[O-] -> CC(C)c1oc2cc(S)ccc2c1[N+](=O)[O-] + O | -27.9 |
| CC(C)c1cc2ccc(S)cc2o1 + ClCl -> CC(C)(Cl)c1cc2ccc(S)cc2o1 + Cl | -30.3 |
| CC(C)c1cc2ccc(S)cc2o1 + C -> CC + CCc1cc2ccc(S)cc2o1 | 4.3 |
| CC(C)c1cc2ccc(S)cc2o1 + ClCl -> CC(C)c1cc2cc(Cl)c(S)cc2o1 + Cl | -28.5 |
| CC(C)c1cc2ccc(S)cc2o1 + ClCl -> CC(C)c1cc2c(Cl)cc(S)cc2o1 + Cl | -29.2 |
| CC(C)c1cc2ccc(S)cc2o1 + O[N+](=O)[O-] -> CC(C)c1cc2ccc(S)c([N+](=O)[O-])c2o1 + O | -24.2 |
| CC(C)c1cc2ccc(S)cc2o1 + ClCl -> CC(CCl)c1cc2ccc(S)cc2o1 + Cl | -27.8 |
| CCc1nc(CN)cs1 + O[N+](=O)[O-] -> CCc1nc(CN)c([N+](=O)[O-])s1 + O | -24.3 |
| CCc1nc(CN)cs1 + ClCl -> CCc1nc(CN)c(Cl)s1 + Cl | -24.8 |
| CCc1nc(CN)cs1 + C -> CCc1nc(C)cs1 + CN | 4.4 |
| CCc1nc(CN)cs1 + ClCl -> CC(Cl)c1nc(CN)cs1 + Cl | -28.6 |
| CCc1nc(CN)cs1 + C -> CC + Cc1nc(CN)cs1 | 2.7 |
| CCc1nc(CN)cs1 + ClCl -> NCc1csc(CCCl)n1 + Cl | -28.3 |